Computed bond dissociation enthalpies of Nc1nccc(S)n1 (isolated molecules, 298.15 K, machine-learned potential, ±0.02 eV)

| bond | radicals formed | bond dissociation enthalpy (eV) |
| --- | --- | --- |
| C-N | [NH2] + Sc1ccn[c]n1 | 4.839 |
| C-S | Nc1n[c]ccn1 + [SH] | 3.694 |
| N-H | [NH]c1nccc(S)n1 + [H] | 4.523 |
| C-H | Nc1n[c]cc(S)n1 + [H] | 4.640 |
| C-H | Nc1nc[c]c(S)n1 + [H] | 5.043 |
| S-H | Nc1nccc([S])n1 + [H] | 3.848 |